**Bond dissociation enthalpies of C#CCNC(=O)c1ccccc1 (calculated, gas phase, 298.15 K, machine-learned potential, ±0.5 kcal/mol)**

bond: radicals formed; bond dissociation enthalpy (kcal/mol)
C-H: [C]#CCNC(=O)c1ccccc1 + [H] (hydrogen atom); 133.7
C-C: [C]#C + [CH2]NC(=O)c1ccccc1; 116.0
C-H: C#CCNC(=O)c1cc[c]cc1 + [H] (hydrogen atom); 112.9
C-H: C#CCNC(=O)c1c[c]ccc1 + [H] (hydrogen atom); 112.8
C-H: C#CCNC(=O)c1[c]cccc1 + [H] (hydrogen atom); 110.9
N-H: C#CC[N]C(=O)c1ccccc1 + [H] (hydrogen atom); 107.0
C-C: C#CCN[C]=O + [c]1ccccc1 (phenyl radical); 101.5
C-N: C#CC[NH] + O=[C]c1ccccc1; 96.1
C-H: C#C[CH]NC(=O)c1ccccc1 + [H] (hydrogen atom); 82.0
C-N: C#C[CH2] + [NH]C(=O)c1ccccc1; 81.1